**Bonds broken and formed (computed, isolated molecules, 298.15 K, bond dissociation enthalpies in kcal/mol, ±0.5 kcal/mol)**

C=CC(=O)OCCC(=O)O + water, O → C=CC(=O)OCO + acetic acid, CC(=O)O; broken C-C in C=CC(=O)OCCC(=O)O 85.2, O-H in water, O 118.6; formed C-O in C=CC(=O)OCO 100.3, C-H in acetic acid, CC(=O)O 98.6; ΔH 203.8 - 198.9 = 4.9 kcal/mol

ClN1CCN(C2CC2)CC1 + hydrogen fluoride, F → FN1CCN(C2CC2)CC1 + hydrogen chloride, Cl; broken N-Cl in ClN1CCN(C2CC2)CC1 59.4, F-H in hydrogen fluoride, F 136.3; formed N-F in FN1CCN(C2CC2)CC1 72.2, Cl-H in hydrogen chloride, Cl 103.0; ΔH 195.7 - 175.2 = 20.5 kcal/mol